Bond dissociation enthalpies of N#CCN=CCN (computed, isolated molecules, 298.15 K, machine-learned potential, ±0.4 kcal/mol):

bond  radicals formed                       bond dissociation enthalpy (kcal/mol)
C-C   [C]#N + [CH2]N=CCN                    106.2
N-H   N#CCN=CC[NH] + hydrogen atom ([H])    100.9
C-H   N#CCN=[C]CN + hydrogen atom ([H])     97.7
C-C   [CH]=NCC#N + [CH2]N                   85.1
C-H   N#C[CH]N=CCN + hydrogen atom ([H])    83.3
C-N   [CH2]C=NCC#N + amino radical ([NH2])  75.5
C-H   N#CCN=C[CH]N + hydrogen atom ([H])    74.4
C-N   [CH2]C#N + [N]=CCN                    65.4